## Geometry and vibrations, computed (isolated molecules, Å, at the energy minimum)

### CN([C@H]1CCCCCS1)[C@H]1N[C@@H]2C[C@H]2C[C@H]1C(=O)O, C14H24N2O2S

Frequencies (harmonic, cm-1): 30, 50, 71, 90, 107, 134, 154, 170, 178, 203, 228, 238, 256, 282, 301, 322, 344, 357, 381, 395, 415, 443, 465, 483, 495, 532, 552, 567, 575, 645, 665, 698, 772, 780, 791, 835, 840, 843, 866, 881, 894, 902, 910, 933, 966, 980, 987, 995, 1000, 1015, 1032, 1055, 1070, 1083, 1086, 1098, 1120, 1133, 1138, 1145, 1160, 1187, 1192, 1197, 1210, 1226, 1234, 1235, 1237, 1260, 1276, 1289, 1303, 1310, 1316, 1328, 1333, 1361, 1368, 1383, 1388, 1396, 1405, 1412, 1431, 1448, 1464, 1471, 1477, 1482, 1487, 1491, 1498, 1500, 1512, 1520, 1527, 1530, 1814, 3004, 3016, 3017, 3025, 3032, 3042, 3053, 3061, 3065, 3066, 3076, 3082, 3088, 3089, 3109, 3116, 3120, 3136, 3138, 3142, 3150, 3233, 3257, 3506
Zero-point energy: 10.306 eV
Entropy at 298.15 K (vibrations below 60 cm^-1 counted as 60): 561.0 J/(mol K)
Rotational constants (GHz): 0.595, 0.238, 0.212

43
CN([C@H]1CCCCCS1)[C@H]1N[C@@H]2C[C@H]2C[C@H]1C(=O)O
C -1.488 1.000 -2.243
N -0.385 0.764 -1.295
C 0.293 -0.499 -1.683
C 1.752 -0.601 -1.253
C 2.471 -1.829 -1.827
C 2.614 -2.963 -0.812
C 1.330 -3.696 -0.438
C 0.175 -2.813 0.023
S -0.696 -2.002 -1.344
C -0.889 0.805 0.091
N 0.233 0.545 1.043
C -0.120 1.252 2.250
C -0.516 0.882 3.654
C -1.557 1.046 2.562
C -2.331 2.115 1.831
C -1.671 2.137 0.403
C -0.811 3.395 0.220
O -1.010 4.416 0.822
O 0.174 3.314 -0.684
H -1.818 2.033 -2.201
H -1.128 0.815 -3.251
H -2.341 0.340 -2.049
H 0.310 -0.465 -2.773
H 2.231 0.318 -1.597
H 1.838 -0.625 -0.172
H 3.473 -1.530 -2.137
H 1.960 -2.185 -2.725
H 3.322 -3.700 -1.199
H 3.067 -2.550 0.094
H 0.984 -4.288 -1.288
H 1.563 -4.402 0.364
H 0.471 -2.061 0.754
H -0.597 -3.429 0.485
H -1.607 -0.012 0.208
H 1.075 0.955 0.657
H 0.128 2.310 2.225
H -0.428 -0.131 4.018
H -0.325 1.654 4.385
H -1.865 0.051 2.264
H -2.220 3.106 2.263
H -3.395 1.888 1.759
H -2.470 2.232 -0.332
H 0.201 2.405 -1.070

### CN([C@H]1CCCCCS1)[C@H]1N[C@@H]2C[C@H]2C[C@@H]1C(=O)O, C14H24N2O2S

Frequencies (harmonic, cm-1): 32, 50, 51, 66, 88, 111, 125, 157, 171, 182, 206, 227, 238, 248, 265, 312, 316, 331, 334, 358, 370, 411, 451, 459, 498, 498, 536, 553, 607, 626, 650, 683, 703, 731, 763, 768, 790, 807, 848, 861, 881, 891, 900, 917, 963, 965, 977, 992, 1014, 1029, 1044, 1054, 1063, 1073, 1083, 1112, 1118, 1129, 1136, 1152, 1155, 1166, 1173, 1188, 1203, 1218, 1232, 1239, 1257, 1270, 1281, 1298, 1300, 1310, 1316, 1328, 1329, 1363, 1375, 1378, 1387, 1394, 1400, 1409, 1420, 1429, 1453, 1461, 1468, 1470, 1480, 1488, 1494, 1499, 1501, 1504, 1514, 1524, 1808, 2987, 3018, 3022, 3026, 3039, 3041, 3045, 3049, 3052, 3056, 3068, 3074, 3078, 3085, 3097, 3103, 3107, 3116, 3137, 3138, 3141, 3233, 3532, 3761
Zero-point energy: 10.257 eV
Entropy at 298.15 K (vibrations below 60 cm^-1 counted as 60): 582.6 J/(mol K)
Rotational constants (GHz): 0.568, 0.221, 0.180

43
CN([C@H]1CCCCCS1)[C@H]1N[C@@H]2C[C@H]2C[C@@H]1C(=O)O
C 1.047 -1.767 -0.371
N -0.012 -0.781 -0.195
C -0.071 -0.184 1.125
C -0.818 -1.090 2.096
C -1.078 -0.520 3.491
C 0.152 -0.426 4.400
C 0.884 0.914 4.375
C 1.109 1.502 2.985
S 1.611 0.301 1.730
C -0.209 0.157 -1.279
N 0.900 1.155 -1.436
C 1.100 1.324 -2.840
C 0.939 2.476 -3.800
C -0.227 1.574 -3.469
C -0.837 0.255 -3.852
C -0.561 -0.645 -2.590
C -1.771 -1.474 -2.252
O -2.856 -1.024 -1.987
O -1.530 -2.802 -2.296
H 2.017 -1.323 -0.627
H 1.173 -2.314 0.560
H 0.775 -2.484 -1.141
H -0.617 0.757 1.030
H -0.281 -2.037 2.193
H -1.774 -1.312 1.616
H -1.564 0.458 3.407
H -1.811 -1.174 3.965
H 0.849 -1.219 4.125
H -0.145 -0.621 5.432
H 1.847 0.794 4.874
H 0.320 1.649 4.956
H 0.208 1.991 2.612
H 1.889 2.261 3.015
H -1.114 0.711 -1.024
H 1.721 0.865 -0.922
H 1.636 0.514 -3.336
H 0.827 3.491 -3.447
H 1.499 2.368 -4.719
H -0.861 2.096 -2.762
H -0.362 -0.200 -4.721
H -1.908 0.328 -4.042
H 0.264 -1.315 -2.819
H -2.362 -3.231 -2.057

### CN([C@H]1CCCCN1)[C@H]1CC[C@@H]2CCC[C@H]21, C14H26N2

Frequencies (harmonic, cm-1): 41, 65, 74, 90, 98, 160, 181, 203, 210, 247, 257, 296, 321, 336, 384, 402, 438, 474, 510, 532, 550, 572, 582, 625, 724, 760, 774, 813, 830, 858, 861, 871, 885, 898, 918, 934, 946, 958, 968, 976, 991, 1008, 1020, 1055, 1073, 1090, 1094, 1101, 1132, 1143, 1148, 1151, 1160, 1170, 1174, 1186, 1215, 1217, 1242, 1251, 1260, 1264, 1272, 1295, 1300, 1309, 1312, 1317, 1324, 1327, 1329, 1347, 1362, 1370, 1373, 1387, 1389, 1401, 1410, 1416, 1439, 1458, 1473, 1482, 1487, 1489, 1492, 1499, 1500, 1504, 1507, 1513, 1519, 1528, 2913, 2929, 2962, 2968, 3009, 3019, 3034, 3037, 3039, 3040, 3054, 3059, 3065, 3074, 3076, 3083, 3087, 3088, 3089, 3095, 3096, 3101, 3110, 3116, 3135, 3516
Zero-point energy: 10.644 eV
Entropy at 298.15 K (vibrations below 60 cm^-1 counted as 60): 510.9 J/(mol K)
Rotational constants (GHz): 1.186, 0.286, 0.264

42
CN([C@H]1CCCCN1)[C@H]1CC[C@@H]2CCC[C@H]21
C 1.849 0.823 0.312
N 0.566 0.224 0.617
C -0.208 1.028 1.550
C -0.962 2.220 0.960
C -1.718 2.969 2.053
C -2.637 2.014 2.805
C -1.840 0.830 3.327
N -1.168 0.161 2.219
C -0.205 -0.300 -0.515
C -0.319 0.609 -1.794
C 0.128 -0.242 -3.009
C 1.089 -1.227 -2.369
C 1.482 -2.587 -2.920
C 1.886 -3.369 -1.634
C 1.274 -2.599 -0.422
C 0.344 -1.608 -1.100
H 2.448 0.137 -0.281
H 1.794 1.776 -0.233
H 2.382 1.007 1.245
H 0.525 1.429 2.272
H -1.671 1.849 0.219
H -0.260 2.884 0.451
H -2.286 3.796 1.625
H -1.002 3.407 2.756
H -3.131 2.522 3.634
H -3.411 1.643 2.130
H -2.496 0.110 3.816
H -1.123 1.193 4.082
H -0.663 -0.653 2.547
H -1.195 -0.479 -0.102
H -1.328 1.001 -1.918
H 0.339 1.472 -1.694
H -0.721 -0.784 -3.432
H 0.563 0.369 -3.800
H 2.004 -0.691 -2.092
H 2.285 -2.558 -3.654
H 0.614 -3.053 -3.392
H 1.522 -4.395 -1.675
H 2.970 -3.424 -1.543
H 0.766 -3.264 0.274
H 2.048 -2.074 0.137
H -0.534 -2.169 -1.449

### CN([C@H]1CCCCN1)[C@@H]1CC[C@H]2CCC[C@H]21, C14H26N2

Frequencies (harmonic, cm-1): 33, 42, 59, 89, 150, 156, 207, 210, 220, 233, 267, 324, 331, 357, 371, 414, 453, 461, 494, 527, 542, 571, 584, 602, 672, 792, 800, 824, 846, 864, 867, 880, 915, 921, 933, 938, 943, 951, 960, 985, 1004, 1034, 1038, 1051, 1065, 1073, 1086, 1097, 1123, 1133, 1143, 1146, 1153, 1158, 1176, 1197, 1208, 1217, 1234, 1243, 1253, 1281, 1286, 1296, 1304, 1312, 1313, 1322, 1328, 1340, 1347, 1348, 1353, 1362, 1366, 1372, 1376, 1387, 1395, 1399, 1434, 1462, 1478, 1490, 1492, 1493, 1494, 1496, 1501, 1506, 1507, 1511, 1512, 1514, 2881, 2925, 2968, 2986, 3020, 3023, 3025, 3031, 3032, 3037, 3038, 3043, 3050, 3059, 3077, 3080, 3087, 3090, 3092, 3095, 3097, 3102, 3104, 3110, 3153, 3510
Zero-point energy: 10.644 eV
Entropy at 298.15 K (vibrations below 60 cm^-1 counted as 60): 507.9 J/(mol K)
Rotational constants (GHz): 1.330, 0.262, 0.244

42
CN([C@H]1CCCCN1)[C@@H]1CC[C@H]2CCC[C@H]21
C 1.513 0.077 -1.425
N 0.193 0.332 -0.862
C -0.858 -0.478 -1.456
C -1.059 -0.187 -2.936
C -2.243 -0.988 -3.472
C -2.042 -2.474 -3.196
C -1.788 -2.699 -1.716
N -0.629 -1.919 -1.291
C 0.241 0.237 0.596
C -1.115 0.435 1.282
C -0.733 0.788 2.714
C 0.434 1.762 2.548
C 1.512 1.744 3.642
C 2.834 1.799 2.875
C 2.557 0.917 1.659
C 1.141 1.321 1.228
H 2.200 0.845 -1.079
H 1.478 0.130 -2.508
H 1.914 -0.904 -1.140
H -1.791 -0.182 -0.954
H -0.166 -0.472 -3.492
H -1.214 0.885 -3.064
H -2.368 -0.808 -4.540
H -3.162 -0.651 -2.982
H -1.180 -2.838 -3.759
H -2.914 -3.047 -3.514
H -1.589 -3.752 -1.515
H -2.696 -2.418 -1.156
H -0.442 -2.111 -0.315
H 0.641 -0.746 0.909
H -1.629 1.276 0.809
H -1.765 -0.439 1.220
H -1.562 1.199 3.289
H -0.388 -0.111 3.233
H 0.040 2.773 2.428
H 1.457 0.803 4.195
H 1.401 2.553 4.363
H 3.034 2.823 2.549
H 3.688 1.466 3.465
H 2.563 -0.133 1.964
H 3.298 1.032 0.869
H 1.191 2.160 0.532

### CN([C@H]1CCCCO1)[C@]1(CO)C[C@@]2(C(C)(C)C)OC[C@@H]2O1, C16H29NO4

Frequencies (harmonic, cm-1): 40, 62, 72, 85, 112, 118, 154, 170, 177, 202, 214, 236, 245, 266, 278, 285, 298, 310, 317, 334, 352, 366, 367, 380, 386, 413, 430, 441, 464, 483, 492, 519, 539, 562, 603, 616, 630, 652, 706, 735, 766, 811, 818, 842, 864, 870, 884, 913, 923, 935, 950, 952, 956, 959, 961, 978, 999, 1022, 1043, 1051, 1058, 1070, 1083, 1096, 1107, 1115, 1133, 1146, 1150, 1161, 1165, 1191, 1206, 1218, 1227, 1232, 1241, 1253, 1260, 1268, 1283, 1286, 1295, 1301, 1320, 1325, 1347, 1358, 1373, 1384, 1390, 1393, 1402, 1404, 1414, 1432, 1438, 1445, 1466, 1480, 1482, 1486, 1487, 1488, 1489, 1499, 1501, 1504, 1510, 1512, 1514, 1526, 1531, 1535, 1537, 2978, 3002, 3004, 3007, 3022, 3030, 3033, 3038, 3040, 3043, 3054, 3078, 3086, 3086, 3087, 3089, 3093, 3099, 3106, 3108, 3110, 3116, 3135, 3138, 3156, 3161, 3172, 3193, 3754
Zero-point energy: 12.160 eV
Entropy at 298.15 K (vibrations below 60 cm^-1 counted as 60): 599.8 J/(mol K)
Rotational constants (GHz): 0.578, 0.220, 0.187

50
CN([C@H]1CCCCO1)[C@]1(CO)C[C@@]2(C(C)(C)C)OC[C@@H]2O1
C 1.075 0.421 2.048
N 0.101 0.204 0.972
C -1.102 -0.428 1.403
C -0.864 -1.802 2.012
C -2.190 -2.433 2.429
C -2.950 -1.492 3.355
C -3.073 -0.127 2.705
O -1.795 0.396 2.370
C -0.062 1.286 -0.000
C -0.997 2.413 0.450
O -0.735 2.883 1.745
C -0.586 0.741 -1.418
C 0.721 0.764 -2.208
C 1.559 -0.573 -2.161
C 2.136 -0.892 -3.547
C 2.711 -0.538 -1.147
C 0.677 -1.772 -1.791
O 0.980 1.448 -3.514
C 2.070 2.198 -2.873
C 1.223 2.034 -1.605
O 1.272 1.850 -0.211
H 1.618 -0.505 2.238
H 1.786 1.175 1.737
H 0.604 0.749 2.975
H -1.773 -0.533 0.542
H -0.342 -2.426 1.287
H -0.221 -1.692 2.886
H -2.015 -3.394 2.911
H -2.794 -2.629 1.537
H -3.944 -1.881 3.580
H -2.412 -1.384 4.299
H -3.685 -0.197 1.796
H -3.534 0.600 3.371
H -2.030 2.057 0.360
H -0.875 3.252 -0.236
H -1.085 2.205 2.335
H -1.090 -0.212 -1.316
H -1.285 1.466 -1.836
H 2.627 -1.865 -3.497
H 1.353 -0.939 -4.302
H 2.872 -0.165 -3.880
H 3.275 -1.469 -1.236
H 2.341 -0.455 -0.130
H 3.402 0.286 -1.322
H 0.299 -1.690 -0.775
H 1.278 -2.681 -1.851
H -0.161 -1.882 -2.480
H 3.008 1.652 -2.923
H 2.166 3.198 -3.287
H 0.447 2.780 -1.797

### CN([C@H]1CCCCOS1)[C@]12OC[C@H](F)[C@H]1OCCC[C@H]2[Si](C)(C)C, C17H32FNO3SSi

Frequencies (harmonic, cm-1): 26, 44, 51, 61, 76, 92, 99, 114, 136, 145, 147, 153, 165, 170, 190, 193, 200, 206, 216, 226, 233, 247, 255, 260, 271, 283, 297, 298, 322, 333, 362, 372, 400, 420, 438, 474, 500, 510, 531, 556, 582, 592, 628, 631, 645, 680, 694, 697, 705, 708, 752, 769, 772, 781, 803, 826, 841, 854, 859, 864, 877, 908, 910, 923, 959, 963, 971, 984, 1000, 1014, 1041, 1075, 1086, 1098, 1102, 1104, 1111, 1122, 1130, 1133, 1149, 1162, 1177, 1180, 1198, 1211, 1216, 1232, 1238, 1242, 1265, 1272, 1281, 1284, 1284, 1291, 1299, 1309, 1318, 1323, 1345, 1355, 1367, 1370, 1379, 1390, 1395, 1400, 1401, 1408, 1413, 1418, 1445, 1449, 1454, 1458, 1462, 1466, 1471, 1474, 1478, 1482, 1491, 1495, 1496, 1497, 1509, 1518, 1520, 1534, 2973, 3019, 3020, 3022, 3024, 3025, 3027, 3028, 3032, 3032, 3034, 3040, 3045, 3058, 3059, 3061, 3070, 3074, 3078, 3087, 3098, 3099, 3100, 3104, 3106, 3109, 3110, 3116, 3122, 3128, 3132, 3165
Zero-point energy: 13.126 eV
Entropy at 298.15 K (vibrations below 60 cm^-1 counted as 60): 717.0 J/(mol K)
Rotational constants (GHz): 0.273, 0.180, 0.142

56
CN([C@H]1CCCCOS1)[C@]12OC[C@H](F)[C@H]1OCCC[C@H]2[Si](C)(C)C
C -2.363 0.096 -0.189
N -0.928 -0.138 -0.249
C -0.414 -0.576 -1.548
C -0.275 -2.101 -1.644
C -1.490 -2.933 -2.060
C -1.831 -2.791 -3.547
C -2.828 -1.688 -3.856
O -2.674 -0.519 -3.043
S -1.169 0.171 -3.031
C -0.107 0.922 0.362
O -0.772 1.395 1.544
C -1.245 2.723 1.361
C -0.235 3.344 0.417
F -0.745 4.458 -0.222
C -0.011 2.192 -0.542
O 1.073 2.240 -1.438
C 2.310 2.751 -0.968
C 3.089 1.769 -0.118
C 2.351 1.269 1.121
C 1.203 0.287 0.834
Si 0.953 -0.815 2.375
C 2.373 -2.041 2.325
C 1.095 0.205 3.937
C -0.643 -1.778 2.439
H -2.880 -0.780 -0.567
H -2.696 0.950 -0.794
H -2.652 0.254 0.845
H 0.590 -0.160 -1.660
H 0.072 -2.433 -0.664
H 0.523 -2.312 -2.360
H -1.242 -3.976 -1.860
H -2.359 -2.699 -1.443
H -2.262 -3.720 -3.926
H -0.910 -2.624 -4.106
H -2.779 -1.409 -4.911
H -3.843 -2.016 -3.631
H -2.237 2.743 0.900
H -1.288 3.199 2.337
H 0.658 3.657 0.952
H -0.890 2.186 -1.191
H 2.871 2.987 -1.871
H 2.157 3.690 -0.431
H 4.018 2.262 0.182
H 3.368 0.910 -0.733
H 3.085 0.766 1.755
H 1.985 2.107 1.721
H 1.553 -0.396 0.054
H 3.346 -1.548 2.286
H 2.296 -2.692 1.451
H 2.364 -2.678 3.212
H 0.262 0.903 4.013
H 1.069 -0.451 4.810
H 2.023 0.775 3.982
H -0.646 -2.408 3.332
H -1.501 -1.110 2.489
H -0.770 -2.419 1.567